Electron affinities of radicals, computed (gas phase, 298.15 K, machine-learned potential, ±2 kJ/mol):

radical: anion, electron affinity (kJ/mol)
[CH2]C(=O)OCC(=O)CC(F)(F)F: [CH2-]C(=O)OCC(=O)CC(F)(F)F, 239.5
CC(=O)O[CH]C(=O)CC(F)(F)F: CC(=O)O[CH-]C(=O)CC(F)(F)F, 224.7
CC(=O)OCC(=O)[CH]C(F)(F)F: CC(=O)OCC(=O)[CH-]C(F)(F)F, 290.0
[O]C(=O)COC(=S)Cc1ccc(C(F)(F)F)cc1: O=C([O-])COC(=S)Cc1ccc(C(F)(F)F)cc1, 411.7
O=C(O)[CH]OC(=S)Cc1ccc(C(F)(F)F)cc1: O=C(O)[CH-]OC(=S)Cc1ccc(C(F)(F)F)cc1, 242.5